Enthalpies of isomers, calculated (gas phase, 298.15 K):

C7H10O2 (±0.19 kcal/mol)

| isomer | enthalpy above the lowest of these (kcal/mol) |
| --- | --- |
| C=C[C@@H](C=O)/C=C/CO | 0.0 |
| C=C[C@@H](C=O)/C=C\CO | 0.2 |

C10H14Si (±0.2 kcal/mol)

| isomer | enthalpy above the lowest of these (kcal/mol) |
| --- | --- |
| [SiH3]C/C=C/Cc1ccccc1 | 0.0 |
| [SiH3]C/C=C\Cc1ccccc1 | 0.8 |

C6H7N3O2 (±0.5 kcal/mol)

| isomer | enthalpy above the lowest of these (kcal/mol) |
| --- | --- |
| CC(=O)c1c[nH]c(C(N)=O)n1 | 0.0 |
| NC(=O)c1cnc(CO)cn1 | 17.5 |
| CC(=O)Nc1cc(C=O)n[nH]1 | 26.3 |
| Nc1nc(=O)[nH]cc1[C@@H]1CO1 | 35.8 |
| COC(=O)c1cnncc1N | 37.4 |
| COC(=O)CC(N)(C#N)C#N | 40.6 |

C9H8ClNO3 (±0.2 kcal/mol)

| isomer | enthalpy above the lowest of these (kcal/mol) |
| --- | --- |
| O=C1NC(=O)[C@@H](c2ccco2)[C@@H]1CCl | 0.0 |
| O=C1NC(=O)[C@@H](c2ccco2)[C@H]1CCl | 1.5 |

C13H21N3O3S (±0.9 kcal/mol)

| isomer | enthalpy above the lowest of these (kcal/mol) |
| --- | --- |
| CC(C)O[C@@H]1CCC[C@@H](C(=O)CN)[C@@H]1Oc1cnsn1 | 0.0 |
| CO[C@@H](Oc1nc(C(C)C)ncc1CN)C(=O)CSC | 2.5 |
| COCN1C[C@@H](N(C)C)C[C@@H]1S(=O)(=O)c1cccnc1 | 30.2 |
| OC/C(=N/O)[C@@H]1CCC[C@@H](CNc2cnoc2)SCC1 | 75.0 |

C7H14N2O2 (±0.2 kcal/mol)

| isomer | enthalpy above the lowest of these (kcal/mol) |
| --- | --- |
| NN[C@H]1CC[C@H](C(=O)O)CC1 | 0.0 |
| NN[C@H]1CC[C@@H](C(=O)O)CC1 | 0.6 |